Distorted molecules: calculated positions (Å) and forces (eV/Å, ±0.009); atoms in the order of the SMILES, hydrogens last

**C#CCC[C@@H](O)C=O**

Energy above the relaxed shape: 0.311 eV

Positions:
C1 3.052 -0.357 0.232
C2 2.118 0.407 0.310
C3 0.919 1.246 0.347
C4 -0.241 0.725 -0.468
C5 -0.766 -0.546 0.097
O6 -1.268 -0.348 1.390
C7 -1.797 -1.114 -0.815
O8 -2.965 -1.379 -0.376
H9 3.881 -0.995 0.242
H10 1.203 2.298 -0.026
H11 0.569 1.427 1.345
H12 -1.042 1.482 -0.537
H13 0.116 0.591 -1.492
H14 0.040 -1.311 0.148
H15 -2.168 -0.702 1.412
H16 -1.543 -1.383 -1.849

Forces:
C1 -0.736 0.648 0.146
C2 -0.149 -0.330 0.010
C3 0.786 2.303 -0.633
C4 0.368 0.897 -0.949
C5 -0.103 -1.072 0.201
O6 -0.102 0.106 0.083
C7 -4.075 -1.411 1.580
O8 3.604 0.915 -1.458
H9 0.506 -0.371 -0.072
H10 -0.339 -1.512 0.359
H11 0.068 -0.197 0.702
H12 0.267 -0.315 0.314
H13 -0.101 -0.276 -0.029
H14 -0.144 0.384 -0.161
H15 0.052 -0.005 -0.175
H16 0.096 0.236 0.082

**C#CC/C=C\[C@@H]1C[C@@H]1CC**

Energy above the relaxed shape: 5.124 eV

Positions:
C1 -0.896 0.904 -3.834
C2 0.069 1.077 -2.894
C3 0.975 1.270 -1.860
C4 1.495 -0.046 -1.337
C5 1.388 -0.315 -0.083
C6 0.947 0.516 1.052
C7 1.202 -0.048 2.427
C8 -0.296 0.154 1.959
C9 -1.182 -1.112 1.456
C10 -1.994 -0.994 0.286
H11 -1.546 0.539 -4.672
H12 1.656 1.888 -2.281
H13 0.394 1.827 -1.111
H14 1.869 -0.523 -1.973
H15 1.819 -1.225 0.277
H16 1.082 1.678 0.939
H17 1.221 0.767 3.339
H18 1.526 -0.900 2.685
H19 -0.929 1.037 2.224
H20 -1.517 -1.544 2.356
H21 -0.297 -1.909 1.126
H22 -1.557 -0.605 -0.518
H23 -2.620 -0.213 0.540
H24 -2.572 -1.866 0.060

Forces:
C1 5.788 0.511 5.295
C2 -9.213 -2.236 -9.205
C3 -1.613 -0.799 2.651
C4 -5.530 9.159 6.612
C5 0.400 -1.122 2.886
C6 -0.527 2.447 0.691
C7 -5.208 9.851 1.389
C8 -0.223 -1.539 -2.713
C9 7.629 -1.347 0.944
C10 -2.649 -0.440 1.790
H11 1.087 0.730 1.396
H12 2.929 1.996 -0.679
H13 0.604 -0.081 0.194
H14 5.616 -7.784 -8.972
H15 0.092 -0.764 -0.109
H16 -0.072 -2.442 0.230
H17 0.928 -2.025 -2.450
H18 2.352 -6.328 1.228
H19 0.995 -0.804 0.282
H20 -1.363 -0.561 0.720
H21 -1.802 1.623 1.076
H22 2.438 0.885 -3.325
H23 -2.425 1.545 0.233
H24 -0.236 -0.477 -0.164